Calculated conformers (gas phase, atoms numbered as in the SMILES, hydrogens last, ±0.004 eV):

CO[C@H]1C[C@@H](NN)c2ocnc2N1:

conformer: shape | ΔE (eV)
- 1: C1-O2-C3-C4 -57°; C4-C5-N6-N7 69°; C5-N6-N7-H22 -155° | 0.000
- 2: C1-O2-C3-C4 -56°; C4-C5-N6-N7 -177°; C5-N6-N7-H22 -34° | 0.010
- 3: C1-O2-C3-C4 175°; C4-C5-N6-N7 -172°; C5-N6-N7-H22 159° | 0.037
- 4: C1-O2-C3-C4 -55°; C4-C5-N6-N7 -74°; C5-N6-N7-H22 153° | 0.046
- 5: C1-O2-C3-C4 81°; C4-C5-N6-N7 -177°; C5-N6-N7-H22 -34° | 0.049

CO[C@H]1C[C@H](C(C)(C)CC(C)=O)[C@@H](NO)C1:

- 1: C1-O2-C3-C4 173°; C4-C5-C6-C7 53°; C5-C6-C9-C10 -80°; C6-C9-C10-C11 78°; C5-C13-N14-O15 172° | 0.000
- 2: C1-O2-C3-C4 78°; C4-C5-C6-C7 54°; C5-C6-C9-C10 -180°; C6-C9-C10-C11 -178°; C5-C13-N14-O15 -56°; hydrogen bond N14-H···O2 2.18 Å | 0.002
- 3: C1-O2-C3-C4 174°; C4-C5-C6-C7 65°; C5-C6-C9-C10 -55°; C6-C9-C10-C11 168°; C5-C13-N14-O15 172° | 0.022
- 4: C1-O2-C3-C4 78°; C4-C5-C6-C7 54°; C5-C6-C9-C10 177°; C6-C9-C10-C11 -176°; C5-C13-N14-O15 -55°; hydrogen bond N14-H···O2 2.17 Å | 0.055
- 5: C1-O2-C3-C4 174°; C4-C5-C6-C7 -55°; C5-C6-C9-C10 170°; C6-C9-C10-C11 -108°; C5-C13-N14-O15 51° | 0.125

CO[C@H]1C[C@H](NO)[C@H](C(C)(C)CC(C)=O)C1:

- 1: C1-O2-C3-C4 70°; C4-C5-N6-O7 -44°; C5-N6-O7-H25 -120°; C5-C8-C9-C10 -76°; C8-C9-C12-C13 56° | 0.000
- 2: C1-O2-C3-C4 69°; C4-C5-N6-O7 70°; C5-N6-O7-H25 -129°; C5-C8-C9-C10 -73°; C8-C9-C12-C13 -74°; hydrogen bond N6-H···O15 2.02 Å | 0.011
- 3: C1-O2-C3-C4 166°; C4-C5-N6-O7 -43°; C5-N6-O7-H25 -126°; C5-C8-C9-C10 166°; C8-C9-C12-C13 176° | 0.031
- 4: C1-O2-C3-C4 70°; C4-C5-N6-O7 -46°; C5-N6-O7-H25 -120°; C5-C8-C9-C10 51°; C8-C9-C12-C13 -65° | 0.038
- 5: C1-O2-C3-C4 -59°; C4-C5-N6-O7 150°; C5-N6-O7-H25 116°; C5-C8-C9-C10 51°; C8-C9-C12-C13 141°; hydrogen bond O7-H···O15 1.91 Å | 0.044

CO[C@H]1C[C@@H](NO)[C@@H](C(C)(C)CC(C)=O)C1:

- 1: C1-O2-C3-C4 167°; C4-C5-N6-O7 -62°; C5-N6-O7-H25 -124°; C5-C8-C9-C10 -168°; C8-C9-C12-C13 -64°; hydrogen bond N6-H···O2 2.20 Å | 0.000
- 2: C1-O2-C3-C4 168°; C4-C5-N6-O7 -61°; C5-N6-O7-H25 -127°; C5-C8-C9-C10 71°; C8-C9-C12-C13 179°; hydrogen bond N6-H···O2 2.17 Å | 0.028
- 3: C1-O2-C3-C4 169°; C4-C5-N6-O7 -61°; C5-N6-O7-H25 -128°; C5-C8-C9-C10 72°; C8-C9-C12-C13 -176°; hydrogen bond N6-H···O2 2.19 Å | 0.036
- 4: C1-O2-C3-C4 168°; C4-C5-N6-O7 -62°; C5-N6-O7-H25 -129°; C5-C8-C9-C10 74°; C8-C9-C12-C13 -172°; hydrogen bond N6-H···O2 2.21 Å | 0.036
- 5: C1-O2-C3-C4 73°; C4-C5-N6-O7 -58°; C5-N6-O7-H25 -127°; C5-C8-C9-C10 75°; C8-C9-C12-C13 179°; hydrogen bond N6-H···O2 2.22 Å | 0.037